## Conformers of COc1ccc(COC(=O)CCO)cc1, computed (isolated molecules, atoms numbered as in the SMILES, hydrogens last, machine-learned potential, ±0.4 kJ/mol)

conformer: shape | ΔE (kJ/mol)
- 1: C1-O2-C3-C4 178°; C5-C6-C7-O8 -99°; C6-C7-O8-C9 82°; C7-O8-C9-O10 4°; O8-C9-C11-C12 -172°; hydrogen bond O13-H···O10 2.15 Å | 0.00
- 2: C1-O2-C3-C4 0°; C5-C6-C7-O8 -93°; C6-C7-O8-C9 -179°; C7-O8-C9-O10 1°; O8-C9-C11-C12 -173°; hydrogen bond O13-H···O10 2.14 Å | 2.38
- 3: C1-O2-C3-C4 -180°; C5-C6-C7-O8 86°; C6-C7-O8-C9 176°; C7-O8-C9-O10 0°; O8-C9-C11-C12 -178°; hydrogen bond O13-H···O10 2.16 Å | 2.56
- 4: C1-O2-C3-C4 0°; C5-C6-C7-O8 88°; C6-C7-O8-C9 87°; C7-O8-C9-O10 2°; O8-C9-C11-C12 -31° | 8.30
- 5: C1-O2-C3-C4 0°; C5-C6-C7-O8 -87°; C6-C7-O8-C9 178°; C7-O8-C9-O10 1°; O8-C9-C11-C12 -16° | 9.00